# Enthalpies of isomers (computed, isolated molecules, 298.15 K)

## C12H21N3O2 (±1.1 kJ/mol)

isomer                                      relative enthalpy (kJ/mol)
NC(=O)[C@@H]1CCC[C@H]1C(=O)[C@@H]1CCCNCN1   0
NC(=O)[C@@H]1CCC[C@H]1C(=O)[C@H]1CCCNCN1    4
NC(=O)[C@@H]1CCC[C@@H]1C(=O)[C@@H]1CCCNCN1  13
NC(=O)[C@@H]1CCC[C@@H]1C(=O)[C@H]1CCCNCN1   17

## C15H25ClFNS2 (±1.3 kJ/mol)

isomer                                                        relative enthalpy (kJ/mol)
F[C@@H]1CN[C@@H](Cl)[C@H](CC[C@H]2C[C@@H]3SCCC[C@H]3CS2)C1    0
F[C@@H]1CN[C@@H](Cl)[C@@H](CC[C@@H]2C[C@H]3SCCC[C@@H]3CS2)C1  7
F[C@@H]1CN[C@@H](Cl)[C@@H](CC[C@@H]2C[C@H]3SCCC[C@H]3CS2)C1   22
F[C@@H]1CN[C@H](Cl)[C@@H](CC[C@@H]2C[C@@H]3SCCC[C@@H]3CS2)C1  33

## C15H21N5O2S (±4 kJ/mol)

isomer                                                  relative enthalpy (kJ/mol)
CC(=O)N[C@@H]1C[C@@]2(C(=O)Nc3cccnn3)CCSCC[C@@H]2N1     0
NNc1nc2ccc(C=O)c(CCCN3CC[C@@H](N)OC3)c2s1               107
CC(=O)[C@@H]1C[C@@H]2CCSC[C@H]2CN[C@H]1NC(=O)c1nccnn1   109
NC[C@@H](c1nnc(N[C@@H]2C[C@@H]3CCC[C@H]3CO2)o1)c1cncs1  114
CC[C@@](O)(c1cncnn1)[C@]1(C(C)(C)C)CSc2onnc2C1          351